**Computed acidities (isolated molecules, 298.15 K, ±2 kJ/mol)**

**CC(=O)CC(=O)OCc1cccs1**

ion formed: atom; deprotonation enthalpy (kJ/mol)
CC(=O)[CH-]C(=O)OCc1cccs1: C; 1416.8
[CH2-]C(=O)CC(=O)OCc1cccs1: C; 1489.6

**CNS(=O)(=O)c1cccc(C(C)C)c1**

C[N-]S(=O)(=O)c1cccc(C(C)C)c1: N; 1442.4

**C=C(C)CNC(=O)CS(C)=O**

C=C(C)C[N-]C(=O)CS(C)=O: N; 1452.8
C=C(C)CNC(=O)[CH-]S(C)=O: C; 1468.8
C=C(C)CNC(=O)CS([CH2-])=O: C; 1520.5

**COC(CCn1cccc1C)NC(=O)c1ccncc1NN**

COC(CCn1cccc1C)[N-]C(=O)c1ccncc1NN: N; 1404.9
COC(CCn1cccc1C)NC(=O)c1ccncc1[N-]N: N; 1423.4
COC(CCn1cccc1C)NC(=O)c1ccncc1N[NH-]: N; 1513.0

**CN(c1cccnc1)c1cnc2cc(CN)c(C(N)=O)cc2c1**

CN(c1cccnc1)c1cnc2cc(CN)c(C([NH-])=O)cc2c1: N; 1449.7

**CNC1(CNc2ncnnc2O)CCCOCC1**

CNC1(CNc2ncnnc2[O-])CCCOCC1: O; 1383.3
CNC1(C[N-]c2ncnnc2O)CCCOCC1: N; 1397.0

**Cc1ccc2c(C(C)(C)C)c[nH]c2c1**

Cc1ccc2c(C(C)(C)C)c[n-]c2c1: N; 1463.6

**CNC1(CO)CCCN1**

CNC1(C[O-])CCCN1: O; 1548.7
CNC1(CO)CCC[N-]1: N; 1573.1
C[N-]C1(CO)CCCN1: N; 1579.9

**CNC(=O)C(CC=O)OC**

CNC(=O)C([CH-]C=O)OC: C; 1453.5
C[N-]C(=O)C(CC=O)OC: N; 1473.5
CNC(=O)[C-](CC=O)OC: C; 1540.2

**NCCC(=O)C(O)c1ccc(N)cc1**

NCCC(=O)[C-](O)c1ccc(N)cc1: C; 1465.4
NC[CH-]C(=O)C(O)c1ccc(N)cc1: C; 1472.7
[NH-]c1ccc(C(O)C(=O)CCN)cc1: N; 1492.1
NCCC(=O)C([O-])c1ccc(N)cc1: O; 1515.4